Computed conformers of O=C(Cc1cccs1)C(=O)CC1CC1 (isolated molecules, atoms numbered as in the SMILES, hydrogens last, ±0.4 kJ/mol)

conformer: shape | relative energy (kJ/mol)
1: O1-C2-C3-C4 106°; C2-C3-C4-C5 -74°; O1-C2-C9-O10 149°; C2-C9-C11-C12 -66°; C9-C11-C12-C13 -71° | 0.0
2: O1-C2-C3-C4 108°; C2-C3-C4-C5 87°; O1-C2-C9-O10 153°; C2-C9-C11-C12 -174°; C9-C11-C12-C13 152° | 3.4
3: O1-C2-C3-C4 105°; C2-C3-C4-C5 94°; O1-C2-C9-O10 160°; C2-C9-C11-C12 170°; C9-C11-C12-C13 -89° | 3.5
4: O1-C2-C3-C4 100°; C2-C3-C4-C5 90°; O1-C2-C9-O10 172°; C2-C9-C11-C12 75°; C9-C11-C12-C13 75° | 4.5
5: O1-C2-C3-C4 107°; C2-C3-C4-C5 -78°; O1-C2-C9-O10 156°; C2-C9-C11-C12 174°; C9-C11-C12-C13 -89° | 5.1